Bonds broken and formed, computed (gas phase, 298.15 K, bond dissociation enthalpies in kJ/mol, ±3 kJ/mol)

N#CCNS(=O)(=O)c1cccc(C2CC2)c1 + ammonia (N) → N#CN + CNS(=O)(=O)c1cccc(C2CC2)c1: ΔH 26 kJ/mol
  broken: C-C in N#CCNS(=O)(=O)c1cccc(C2CC2)c1 468, N-H in ammonia (N) 449
  formed: C-N in N#CN 489, C-H in CNS(=O)(=O)c1cccc(C2CC2)c1 402

N#CCNS(=O)(=O)c1cccc(N)c1 + methane (C) → acetonitrile (CC#N) + CNS(=O)(=O)c1cccc(N)c1: ΔH -7 kJ/mol
  broken: C-C in N#CCNS(=O)(=O)c1cccc(N)c1 468, C-H in methane (C) 438
  formed: C-C in acetonitrile (CC#N) 512, C-H in CNS(=O)(=O)c1cccc(N)c1 401

N#CCNS(=O)(=O)c1cccc([N+](=O)[O-])c1 + hydrogen ([H][H]) → acetonitrile (CC#N) + NS(=O)(=O)c1cccc([N+](=O)[O-])c1: ΔH -84 kJ/mol
  broken: C-N in N#CCNS(=O)(=O)c1cccc([N+](=O)[O-])c1 330, H-H in hydrogen ([H][H]) 435
  formed: C-H in acetonitrile (CC#N) 403, N-H in NS(=O)(=O)c1cccc([N+](=O)[O-])c1 446